Enthalpies of isomers, computed (isolated molecules, 298.15 K, machine-learned potential, ±2 kJ/mol)

C9H15F3

| isomer | enthalpy above the lowest of these (kJ/mol) |
| --- | --- |
| CC(C)(C)[C@@H]1CC[C@H]1C(F)(F)F | 86.0 |
| CC(C)(C)C/C=C/CC(F)(F)F | 69.6 |
| CC[C@H]1CC[C@H](C(F)(F)F)CC1 | 0.0 |
| C[C@@H](C1CCCCC1)C(F)(F)F | 10.3 |

C4H7N3O3

| isomer | enthalpy above the lowest of these (kJ/mol) |
| --- | --- |
| NC(=O)NC(=O)N[C@@H]1CO1 | 0.0 |
| N[C@@H]1CC(=O)N([N+](=O)[O-])C1 | 347.5 |
| CC(=O)N[C@@H]1CN1[N+](=O)[O-] | 427.2 |